# Reaction enthalpies from bond strengths, calculated (gas phase, 298.15 K, bond dissociation enthalpies in kJ/mol, ±2 kJ/mol)

Clc1c[nH]c2cc(Br)ccc12 + chlorine, ClCl -> Clc1c[nH]c2cc(Br)cc(Cl)c12 + hydrogen chloride, Cl
Broken: C-H in Clc1c[nH]c2cc(Br)ccc12 478.3, Cl-Cl in chlorine, ClCl 242.0
Formed: C-Cl in Clc1c[nH]c2cc(Br)cc(Cl)c12 401.3, H-Cl in hydrogen chloride, Cl 431.1
ΔH = 720.3 - 832.4 = -112.1 kJ/mol